Reaction thermochemistry, computed (gas phase, 298.15 K, ±0.6 kcal/mol)

reaction                                         type                                                                  ΔH (kcal/mol)
CCC(CC=NC)C(N)=O + O ⇌ CCC(CC=O)C(N)=O + CN      reverse of the imine formation with methylamine                       4.2
CCC(CC(O)C#N)C(N)=O ⇌ CCC(CC=O)C(N)=O + C#N      reverse of the addition of hydrogen cyanide to the carbonyl group     13.9
CCC(CC(=O)O)S(C)=O + O ⇌ CCC(CC=O)S(C)=O + OO    reverse of the oxidation of the C(=O)-H group with hydrogen peroxide  88.7
CCC(CC=O)S(=O)CCl + Cl ⇌ CCC(CC=O)S(C)=O + ClCl  reverse of the chlorination of a saturated carbon                     23.9